Bond lengths and angles of C1CC[C@@H]2[C@H](C1)CCC[C@@H]2NC[C@@H]1C[C@@H]2CCC[C@H]12, computed (isolated molecules, atoms numbered as in the SMILES, hydrogens last)

bond: length (Å)
C1-C2: 1.537
C2-C3: 1.541
C3-C4: 1.526
C4-C5: 1.541
C5-C6: 1.544
C5-C7: 1.530
C7-C8: 1.522
C8-C9: 1.523
C9-C10: 1.521
C10-N11: 1.461
N11-C12: 1.458
C12-C13: 1.521
C13-C14: 1.546
C14-C15: 1.550
C15-C16: 1.536
C16-C17: 1.537
C17-C18: 1.530
C18-C19: 1.530
C6-C1: 1.524
C19-C13: 1.553
C10-C4: 1.533
C19-C15: 1.555

angle: value (degrees)
C2-C1-C6: 110.3
C1-C2-C3: 112.0
C2-C3-C4: 109.1
C3-C4-C5: 109.2
C3-C4-C10: 115.9
C5-C4-C10: 111.6
C4-C5-C6: 110.3
C4-C5-C7: 112.4
C6-C5-C7: 109.7
C5-C6-C1: 112.1
C5-C7-C8: 113.1
C7-C8-C9: 110.0
C8-C9-C10: 110.1
C9-C10-N11: 109.4